Calculated acidities (gas phase, 298.15 K, ±2 kJ/mol)

**CC(=CC(F)F)S(C)(=O)=O**

ion formed: atom, deprotonation enthalpy (kJ/mol)
[CH2-]S(=O)(=O)C(C)=CC(F)F: C, 1489.8

**C=CCOCOCS(C)(=O)=O**

C=CCOCOCS([CH2-])(=O)=O: C, 1518.9
C=CCOCO[CH-]S(C)(=O)=O: C, 1526.3

**NC(O)(CCc1ccccc1)c1ccccc1**

NC([O-])(CCc1ccccc1)c1ccccc1: O, 1500.7
[NH-]C(O)(CCc1ccccc1)c1ccccc1: N, 1561.0

**CC(CCS)N(C)C**

CC(CC[S-])N(C)C: S, 1480.2